Relaxed molecules, calculated positions (Å). Atoms in no particular order

{"atoms": ["H", "C", "Si", "C", "H", "H", "H", "C", "O", "H", "C", "H", "H", "H", "H", "C", "H", "H", "H", "C", "H", "H"],
 "positions": [[-1.334, -3.171, 0.145], [-0.357, 2.069, -0.739], [0.992, 0.219, 1.099], [0.067, 1.917, -2.214], [0.415, -2.561, 1.813], [-0.555, 3.071, -0.362], [-1.848, -3.592, 1.786], [0.987, 1.398, -0.327], [-0.192, -0.874, 0.788], [-0.751, -1.539, 2.662], [-0.478, -1.942, 1.682], [-0.697, 1.649, -2.941], [-1.203, 1.424, -0.506], [2.294, -0.479, 1.235], [1.755, 2.164, -0.198], [-1.611, -2.765, 1.116], [-2.499, -2.15, 0.993], [2.038, 0.794, -2.253], [0.605, -0.166, -1.825], [1.061, 0.823, -1.775], [0.715, 0.906, 2.384], [0.595, 2.805, -2.561]]}

Bonds of each atom but hydrogen, with their lengths:
C2: C4 1.542, H6 1.089, C8 1.558, H13 1.089
Si3: C8 1.850, O9 1.641, H14 1.484, H21 1.483
C4: C2 1.542, H12 1.088, C20 1.542, H22 1.090
C8: C2 1.558, Si3 1.850, H15 1.092, C20 1.560
O9: Si3 1.641, C11 1.422
C11: H5 1.094, O9 1.422, H10 1.094, C16 1.510
C16: H1 1.088, H7 1.090, C11 1.510, H17 1.087
C20: C4 1.542, C8 1.560, H18 1.088, H19 1.090

SMILES: CCO[SiH2]C1CCC1

Atoms in the order of the SMILES: C16, C11, O9, Si3, C8, C2, C4, C20

{"atoms": ["H", "C", "H", "H", "N", "H", "H", "H", "F", "F", "O", "H", "H", "H", "H", "C", "O", "O", "C", "C", "F", "C"],
 "positions": [[-1.188, 1.808, -0.912], [2.144, 1.571, -1.752], [-0.07, 0.152, 2.405], [-1.526, -0.737, 2.86], [-1.178, -0.764, 0.821], [-0.498, -2.515, -0.103], [-1.675, 0.838, 2.074], [-2.122, -0.806, -1.407], [2.861, 1.955, -0.689], [2.778, 0.52, -2.279], [0.872, 1.298, -1.437], [0.551, -1.956, 1.22], [1.091, 0.624, 0.505], [1.197, -0.636, -0.764], [-1.013, -2.693, 1.576], [0.695, 0.275, -0.447], [-1.179, -0.635, -1.495], [-1.489, 1.243, -0.194], [-0.488, -2.046, 0.876], [-0.809, 0.033, -0.326], [2.152, 2.55, -2.636], [-1.101, -0.079, 2.104]]}

Bonds of each atom but hydrogen, with their lengths:
C2: F9 1.338, F10 1.336, O11 1.339, F21 1.319
N5: C19 1.457, C20 1.445, C22 1.456
F9: C2 1.338
F10: C2 1.336
O11: C2 1.339, C16 1.435
C16: O11 1.435, H13 1.089, H14 1.087, C20 1.528
O17: H8 0.962, C20 1.396
O18: H1 0.962, C20 1.394
C19: N5 1.457, H6 1.086, H12 1.098, H15 1.088
C20: N5 1.445, C16 1.528, O17 1.396, O18 1.394
F21: C2 1.319
C22: H3 1.099, H4 1.089, N5 1.456, H7 1.082

SMILES: CN(C)C(O)(O)COC(F)(F)F

Atoms in the order of the SMILES: C19, N5, C22, C20, O17, O18, C16, O11, C2, F10, F21, F9